Computed bond strengths (isolated molecules, 298.15 K, some bonds left out, ±2 kJ/mol)

C=CC(NC=CS)C(F)F

| bond | radicals formed | bond dissociation enthalpy (kJ/mol) |
| --- | --- | --- |
| C-C | [CH]=C + FC(F)[CH]NC=CS | 382.3 |
| C-N | C=C[CH]C(F)F + [NH]C=CS | 212.0 |
| C-N | C=CC([NH])C(F)F + [CH]=CS | 424.4 |
| C-S | [CH]=CNC(C=C)C(F)F + [SH] | 375.7 |
| C-C | C=C[CH]NC=CS + F[CH]F | 299.4 |
| C-F | C=CC([CH]F)NC=CS + [F] | 507.4 |
| C-H | [CH]=CC(NC=CS)C(F)F + [H] | 467.8 |
| C-H | C=[C]C(NC=CS)C(F)F + [H] | 460.6 |
| C-H | C=C[C](NC=CS)C(F)F + [H] | 341.8 |
| N-H | C=CC([N]C=CS)C(F)F + [H] | 333.1 |
| C-H | C=CC(N[C]=CS)C(F)F + [H] | 452.9 |
| C-H | C=CC(NC=[C]S)C(F)F + [H] | 439.1 |
| S-H | C=CC(NC=C[S])C(F)F + [H] | 292.4 |
| C-H | C=CC(NC=CS)[C](F)F + [H] | 426.5 |

C=CC(NC=CSC)C(=O)OC

| bond | radicals formed | bond dissociation enthalpy (kJ/mol) |
| --- | --- | --- |
| C-C | [CH]=C + COC(=O)[CH]NC=CSC | 330.5 |
| C-N | C=C[CH]C(=O)OC + CSC=C[NH] | 200.5 |
| C-N | C=CC([NH])C(=O)OC + [CH]=CSC | 427.8 |
| C-S | [CH]=CNC(C=C)C(=O)OC + C[S] | 362.6 |
| C-S | C=CC(NC=C[S])C(=O)OC + [CH3] | 238.3 |
| C-C | C=C[CH]NC=CSC + CO[C]=O | 300.2 |
| C-O | C=CC([C]=O)NC=CSC + C[O] | 420.6 |
| C-H | [CH]=CC(NC=CSC)C(=O)OC + [H] | 468.6 |
| C-H | C=[C]C(NC=CSC)C(=O)OC + [H] | 456.7 |
| C-H | C=C[C](NC=CSC)C(=O)OC + [H] | 304.7 |
| N-H | C=CC([N]C=CSC)C(=O)OC + [H] | 352.3 |
| C-H | C=CC(N[C]=CSC)C(=O)OC + [H] | 450.4 |
| C-H | C=CC(NC=[C]SC)C(=O)OC + [H] | 430.6 |
| C-H | [CH2]SC=CNC(C=C)C(=O)OC + [H] | 392.0 |
| C-H | [CH2]OC(=O)C(C=C)NC=CSC + [H] | 417.6 |

C=CC(NC=C[N+](=O)[O-])P(C)C

| bond | radicals formed | bond dissociation enthalpy (kJ/mol) |
| --- | --- | --- |
| C-C | [CH]=C + CP(C)[CH]NC=C[N+](=O)[O-] | 373.6 |
| C-N | C=C[CH]P(C)C + [NH]C=C[N+](=O)[O-] | 273.3 |
| C-N | C=CC([NH])P(C)C + [CH]=C[N+](=O)[O-] | 455.6 |
| C-P | C=C[CH]NC=C[N+](=O)[O-] + C[P]C | 214.7 |
| C-P | C=CC(NC=C[N+](=O)[O-])[P]C + [CH3] | 318.1 |
| C-H | [CH]=CC(NC=C[N+](=O)[O-])P(C)C + [H] | 468.7 |
| C-H | C=[C]C(NC=C[N+](=O)[O-])P(C)C + [H] | 458.7 |
| C-H | C=C[C](NC=C[N+](=O)[O-])P(C)C + [H] | 337.9 |
| N-H | C=CC([N]C=C[N+](=O)[O-])P(C)C + [H] | 391.7 |
| C-H | C=CC(N[C]=C[N+](=O)[O-])P(C)C + [H] | 458.1 |
| C-H | C=CC(NC=[C][N+](=O)[O-])P(C)C + [H] | 500.6 |
| C-H | [CH2]P(C)C(C=C)NC=C[N+](=O)[O-] + [H] | 414.5 |
| C-N | [CH]=CNC(C=C)P(C)C + O=[N+][O-] | 344.8 |

C=CC(NC=C[SiH3])C(C)C

| bond | radicals formed | bond dissociation enthalpy (kJ/mol) |
| --- | --- | --- |
| C-C | [CH]=C + CC(C)[CH]NC=C[SiH3] | 384.9 |
| C-N | C=C[CH]C(C)C + [NH]C=C[SiH3] | 245.9 |
| C-N | C=CC([NH])C(C)C + [CH]=C[SiH3] | 416.3 |
| C-Si | [CH]=CNC(C=C)C(C)C + [SiH3] | 423.7 |
| C-C | C=C[CH]NC=C[SiH3] + C[CH]C | 272.6 |
| C-C | C=CC([CH]C)NC=C[SiH3] + [CH3] | 368.9 |
| C-H | [CH]=CC(NC=C[SiH3])C(C)C + [H] | 464.7 |
| C-H | C=[C]C(NC=C[SiH3])C(C)C + [H] | 449.3 |
| C-H | C=C[C](NC=C[SiH3])C(C)C + [H] | 339.6 |
| N-H | C=CC([N]C=C[SiH3])C(C)C + [H] | 361.5 |
| C-H | C=CC(N[C]=C[SiH3])C(C)C + [H] | 441.1 |
| C-H | C=CC(NC=[C][SiH3])C(C)C + [H] | 440.4 |
| Si-H | C=CC(NC=C[SiH2])C(C)C + [H] | 375.9 |
| C-H | C=CC(NC=C[SiH3])[C](C)C + [H] | 403.5 |
| C-H | [CH2]C(C)C(C=C)NC=C[SiH3] + [H] | 418.6 |

C=CC(NC=C[SiH3])[N+](=O)[O-]

| bond | radicals formed | bond dissociation enthalpy (kJ/mol) |
| --- | --- | --- |
| C-C | [CH]=C + O=[N+]([O-])[CH]NC=C[SiH3] | 354.6 |
| C-N | C=C[CH][N+](=O)[O-] + [NH]C=C[SiH3] | 251.7 |
| C-N | C=CC([NH])[N+](=O)[O-] + [CH]=C[SiH3] | 426.5 |
| C-Si | [CH]=CNC(C=C)[N+](=O)[O-] + [SiH3] | 420.7 |
| C-H | [CH]=CC(NC=C[SiH3])[N+](=O)[O-] + [H] | 469.9 |
| C-H | C=[C]C(NC=C[SiH3])[N+](=O)[O-] + [H] | 460.3 |
| C-H | C=C[C](NC=C[SiH3])[N+](=O)[O-] + [H] | 324.7 |
| N-H | C=CC([N]C=C[SiH3])[N+](=O)[O-] + [H] | 384.5 |
| C-H | C=CC(N[C]=C[SiH3])[N+](=O)[O-] + [H] | 449.8 |
| C-H | C=CC(NC=[C][SiH3])[N+](=O)[O-] + [H] | 440.1 |
| Si-H | C=CC(NC=C[SiH2])[N+](=O)[O-] + [H] | 378.0 |
| C-N | C=C[CH]NC=C[SiH3] + O=[N+][O-] | 171.5 |

C=CC(NC=Cc1ccc(Cl)cc1)c1cccs1

| bond | radicals formed | bond dissociation enthalpy (kJ/mol) |
| --- | --- | --- |
| C-C | [CH]=C + Clc1ccc(C=CN[CH]c2cccs2)cc1 | 336.4 |
| C-N | C=C[CH]c1cccs1 + [NH]C=Cc1ccc(Cl)cc1 | 185.7 |
| C-N | C=CC([NH])c1cccs1 + [CH]=Cc1ccc(Cl)cc1 | 424.0 |
| C-C | [CH]=CNC(C=C)c1cccs1 + Clc1cc[c]cc1 | 501.3 |
| C-Cl | C=CC(NC=Cc1cc[c]cc1)c1cccs1 + [Cl] | 408.1 |
| C-C | C=C[CH]NC=Cc1ccc(Cl)cc1 + [c]1cccs1 | 357.2 |
| C-H | [CH]=CC(NC=Cc1ccc(Cl)cc1)c1cccs1 + [H] | 467.7 |
| C-H | C=[C]C(NC=Cc1ccc(Cl)cc1)c1cccs1 + [H] | 455.8 |
| C-H | C=C[C](NC=Cc1ccc(Cl)cc1)c1cccs1 + [H] | 307.3 |
| N-H | C=CC([N]C=Cc1ccc(Cl)cc1)c1cccs1 + [H] | 338.6 |
| C-H | C=CC(N[C]=Cc1ccc(Cl)cc1)c1cccs1 + [H] | 446.7 |
| C-H | C=CC(NC=[C]c1ccc(Cl)cc1)c1cccs1 + [H] | 447.3 |
| C-H | C=CC(NC=Cc1[c]cc(Cl)cc1)c1cccs1 + [H] | 466.7 |
| C-H | C=CC(NC=Cc1c[c]c(Cl)cc1)c1cccs1 + [H] | 476.9 |
| C-H | C=CC(NC=Cc1ccc(Cl)cc1)c1[c]ccs1 + [H] | 483.1 |
| C-H | C=CC(NC=Cc1ccc(Cl)cc1)c1c[c]cs1 + [H] | 482.1 |
| C-H | C=CC(NC=Cc1ccc(Cl)cc1)c1cc[c]s1 + [H] | 491.7 |

C=CC(NC=Cc1ccc(OC)cc1)C(C)C

| bond | radicals formed | bond dissociation enthalpy (kJ/mol) |
| --- | --- | --- |
| C-C | [CH]=C + COc1ccc(C=CN[CH]C(C)C)cc1 | 384.8 |
| C-N | C=C[CH]C(C)C + COc1ccc(C=C[NH])cc1 | 212.3 |
| C-N | C=CC([NH])C(C)C + [CH]=Cc1ccc(OC)cc1 | 414.5 |
| C-C | [CH]=CNC(C=C)C(C)C + COc1cc[c]cc1 | 495.4 |
| C-O | C=CC(NC=Cc1cc[c]cc1)C(C)C + C[O] | 424.8 |
| C-O | C=CC(NC=Cc1ccc([O])cc1)C(C)C + [CH3] | 240.1 |
| C-C | C=C[CH]NC=Cc1ccc(OC)cc1 + C[CH]C | 270.6 |
| C-C | C=CC([CH]C)NC=Cc1ccc(OC)cc1 + [CH3] | 369.8 |
| C-H | [CH]=CC(NC=Cc1ccc(OC)cc1)C(C)C + [H] | 466.9 |
| C-H | C=[C]C(NC=Cc1ccc(OC)cc1)C(C)C + [H] | 449.7 |
| C-H | C=C[C](NC=Cc1ccc(OC)cc1)C(C)C + [H] | 332.4 |
| N-H | C=CC([N]C=Cc1ccc(OC)cc1)C(C)C + [H] | 325.0 |
| C-H | C=CC(N[C]=Cc1ccc(OC)cc1)C(C)C + [H] | 442.7 |
| C-H | C=CC(NC=[C]c1ccc(OC)cc1)C(C)C + [H] | 440.7 |
| C-H | C=CC(NC=Cc1[c]cc(OC)cc1)C(C)C + [H] | 470.8 |
| C-H | C=CC(NC=Cc1c[c]c(OC)cc1)C(C)C + [H] | 469.0 |
| C-H | [CH2]Oc1ccc(C=CNC(C=C)C(C)C)cc1 + [H] | 407.1 |
| C-H | C=CC(NC=Cc1ccc(OC)cc1)[C](C)C + [H] | 401.0 |
| C-H | [CH2]C(C)C(C=C)NC=Cc1ccc(OC)cc1 + [H] | 423.3 |

C=CC(O)NC=CC1CC1

| bond | radicals formed | bond dissociation enthalpy (kJ/mol) |
| --- | --- | --- |
| C-C | [CH]=C + O[CH]NC=CC1CC1 | 402.0 |
| C-O | C=C[CH]NC=CC1CC1 + [OH] | 327.5 |
| C-N | C=C[CH]O + [NH]C=CC1CC1 | 232.7 |
| C-N | C=CC([NH])O + [CH]=CC1CC1 | 419.9 |
| C-C | [CH]=CNC(O)C=C + [CH]1CC1 | 461.3 |
| C-H | [CH]=CC(O)NC=CC1CC1 + [H] | 467.9 |
| C-H | C=[C]C(O)NC=CC1CC1 + [H] | 464.2 |
| C-H | C=C[C](O)NC=CC1CC1 + [H] | 337.6 |
| O-H | C=CC([O])NC=CC1CC1 + [H] | 444.2 |
| N-H | C=CC(O)[N]C=CC1CC1 + [H] | 349.8 |
| C-H | C=CC(O)N[C]=CC1CC1 + [H] | 450.8 |
| C-H | C=CC(O)NC=[C]C1CC1 + [H] | 456.6 |
| C-H | C=CC(O)NC=C[C]1CC1 + [H] | 386.4 |
| C-H | C=CC(O)NC=CC1[CH]C1 + [H] | 455.7 |